Deprotonation enthalpies, calculated (isolated molecules, 298.15 K, from a machine-learned potential, ±0.02 eV)

**CS(=O)(=O)C1CN1c1ccc([N+](=O)[O-])cc1**

{"ion_formed": "[CH2-]S(=O)(=O)C1CN1c1ccc([N+](=O)[O-])cc1", "atom": "C", "deprotonation_enthalpy_ev": 15.226}
{"ion_formed": "CS(=O)(=O)[C-]1CN1c1ccc([N+](=O)[O-])cc1", "atom": "C", "deprotonation_enthalpy_ev": 15.227}

**CS(=O)(=O)N1CC1N**

{"ion_formed": "[CH2-]S(=O)(=O)N1CC1N", "atom": "C", "deprotonation_enthalpy_ev": 15.801}

**CS(=O)C1CN1CCl**

{"ion_formed": "CS(=O)[C-]1CN1CCl", "atom": "C", "deprotonation_enthalpy_ev": 15.986}
{"ion_formed": "[CH2-]S(=O)C1CN1CCl", "atom": "C", "deprotonation_enthalpy_ev": 16.011}